Tautomers (calculated, isolated molecules, 298.15 K, ±0.014 to 0.04 eV):

tautomer A,tautomer B,ΔH (A to B) (eV),ΔG (A to B) (eV),B at equilibrium (%)
C=C(O)NC1COCO1,CC(=O)NC1COCO1,-1.063,-1.115,>99
CC(O)=NC1COCO1,CC(=O)NC1COCO1,-0.420,-0.469,>99
CC(=O)N=c1cn[nH]c(F)c1OCC(C(C)(C)C#N)C(N)(O)NO,CC(=O)Nc1cnnc(F)c1OCC(C(C)(C)C#N)C(N)(O)NO,-1.006,-0.930,>99
CC(O)=Nc1cnnc(F)c1OCC(C(C)(C)C#N)C(N)(O)NO,CC(=O)Nc1cnnc(F)c1OCC(C(C)(C)C#N)C(N)(O)NO,-0.550,-0.486,>99
C=C(O)N=c1cn[nH]c(F)c1OCC(C(C)(C)C#N)C(N)(O)NO,CC(=O)Nc1cnnc(F)c1OCC(C(C)(C)C#N)C(N)(O)NO,-1.661,-1.605,>99
C=C(O)Nc1cnnc(F)c1OCC(C(C)(C)C#N)C(N)(O)NO,CC(=O)Nc1cnnc(F)c1OCC(C(C)(C)C#N)C(N)(O)NO,-1.147,-1.089,>99
C=C(O)OCC(=O)N(C)CC(F)(F)F,CC(=O)OCC(=O)N(C)CC(F)(F)F,-1.127,-1.183,>99
CC(=O)OC=C(O)N(C)CC(F)(F)F,CC(=O)OCC(=O)N(C)CC(F)(F)F,-0.960,-1.004,>99
C=C(O)OC=C(O)N(C)CC(F)(F)F,CC(=O)OCC(=O)N(C)CC(F)(F)F,-2.111,-2.155,>99
OC1=C(OC(F)(F)F)C(c2ccncc2)CO1,O=C1OCC(c2ccncc2)C1OC(F)(F)F,-0.975,-0.961,>99
CC(=O)N=c1ccc2ccc(CO)[nH]c-2c1,CC(=O)Nc1ccc2ccc(CO)nc2c1,-1.205,-1.205,>99
C=C(O)Nc1ccc2ccc(CO)nc2c1,CC(=O)Nc1ccc2ccc(CO)nc2c1,-1.029,-1.055,>99
C=C(O)N=c1ccc2ccc(CO)[nH]c-2c1,CC(=O)Nc1ccc2ccc(CO)nc2c1,-1.984,-2.005,>99
CC(O)=Nc1ccc2ccc(CO)nc2c1,CC(=O)Nc1ccc2ccc(CO)nc2c1,-0.414,-0.436,>99
CC(C)(N)C=CO,CC(C)(N)CC=O,-0.186,-0.203,>99
Nc1ccc2[nH]c(-c3ccccc3)nc2c1,Nc1ccc2nc(-c3ccccc3)[nH]c2c1,-0.020,-0.019,68
CSC=C(O)NCCC(C)=O,CSCC(=O)NCCC(C)=O,-0.938,-0.935,>99
C=C(O)CCN=C(O)CSC,CSCC(=O)NCCC(C)=O,-1.169,-1.239,>99
C=C(O)CCNC(=O)CSC,CSCC(=O)NCCC(C)=O,-0.520,-0.582,>99
C=C(O)CCNC(O)=CSC,CSCC(=O)NCCC(C)=O,-1.490,-1.517,>99
O=C(O)COC(O)=NCS,O=C(O)COC(=O)NCS,-0.901,-0.897,>99
OC(O)=COC(O)=NCS,O=C(O)COC(=O)NCS,-1.864,-1.882,>99
O=C(NCS)OC=C(O)O,O=C(O)COC(=O)NCS,-1.155,-1.167,>99
ClCNC1=NC=CC1,ClCNc1ccc[nH]1,-0.289,-0.286,>99
ClCN=C1CC=CN1,ClCNc1ccc[nH]1,-0.340,-0.341,>99